Conformers of N=C(Cc1ccc(N)cc1)OC(F)(F)F (calculated, isolated molecules, atoms numbered as in the SMILES, hydrogens last, machine-learned potential, ±0.1 kcal/mol):

| conformer | shape | energy above the lowest (kcal/mol) |
| --- | --- | --- |
| 1 | N1-C2-C3-C4 1°; C2-C3-C4-C5 90°; C6-C7-N8-H21 -26°; N1-C2-O11-C12 0°; C2-O11-C12-F13 -180° | 0.00 |
| 2 | N1-C2-C3-C4 0°; C2-C3-C4-C5 89°; C6-C7-N8-H21 157°; N1-C2-O11-C12 0°; C2-O11-C12-F13 -62° | 0.03 |
| 3 | N1-C2-C3-C4 -111°; C2-C3-C4-C5 76°; C6-C7-N8-H21 -157°; N1-C2-O11-C12 5°; C2-O11-C12-F13 59° | 2.02 |
| 4 | N1-C2-C3-C4 -112°; C2-C3-C4-C5 58°; C6-C7-N8-H21 157°; N1-C2-O11-C12 5°; C2-O11-C12-F13 178° | 2.27 |